**Bond strengths, calculated (isolated molecules, 298.15 K, ±1.8 kJ/mol)**

**FC(F)C=CC[SiH3]**

bond  radicals formed            bond dissociation enthalpy (kJ/mol)
C-F   [F] + F[CH]C=CC[SiH3]      441.0
C-C   F[CH]F + [CH]=CC[SiH3]     443.3
C-C   [CH]=CC(F)F + [CH2][SiH3]  420.6
C-Si  [CH2]C=CC(F)F + [SiH3]     305.1
C-H   F[C](F)C=CC[SiH3] + [H]    383.0
C-H   FC(F)[C]=CC[SiH3] + [H]    472.0
C-H   FC(F)C=[C]C[SiH3] + [H]    450.0
C-H   FC(F)C=C[CH][SiH3] + [H]   361.6
Si-H  FC(F)C=CC[SiH2] + [H]      386.2

**C=CCC=CO**

bond  radicals formed     bond dissociation enthalpy (kJ/mol)
C-C   [CH]=C + [CH2]C=CO  354.8
C-C   [CH2]C=C + [CH]=CO  367.6
C-O   [CH]=CCC=C + [OH]   460.2
C-H   [CH]=CCC=CO + [H]   464.8
C-H   C=[C]CC=CO + [H]    451.5
C-H   C=C[CH]C=CO + [H]   317.8
C-H   C=CC[C]=CO + [H]    465.8
C-H   C=CCC=[C]O + [H]    461.3
O-H   C=CCC=C[O] + [H]    347.4